**Enthalpies of isomers (calculated, gas phase, 298.15 K, ±1.1 kJ/mol)**

C15H22N2O2S

| isomer | enthalpy above the lowest of these (kJ/mol) |
| --- | --- |
| CN(c1ccccc1)[C@@H]1OCC[C@H]2NCCCO[C@H]2S1 | 0 |
| CN(c1ccccc1)[C@@H]1OCC[C@@H]2NCCCO[C@H]2S1 | 0 |
| CN(c1ccccc1)[C@@H]1OCC[C@H]2NCCCO[C@@H]2S1 | 7 |
| CN(c1ccccc1)[C@@H]1OCC[C@@H]2NCCCO[C@@H]2S1 | 17 |

C9H15NSSi

| isomer | enthalpy above the lowest of these (kJ/mol) |
| --- | --- |
| C=C[C@@H](C#N)S/C=C/[Si](C)(C)C | 0 |
| C=C[C@@H](C#N)S/C=C\[Si](C)(C)C | 7 |

C10H20NPS4

| isomer | enthalpy above the lowest of these (kJ/mol) |
| --- | --- |
| CS[C@@H]1C[C@@]2(S)NCSC[C@@]2(P(C)C)CS1 | 0 |
| CS[C@@H]1C[C@]2(S)NCSC[C@]2(P(C)C)CS1 | 9 |
| CS[C@@H]1C[C@]2(S)NCSC[C@@]2(P(C)C)CS1 | 13 |
| CS[C@@H]1C[C@@]2(S)NCSC[C@]2(P(C)C)CS1 | 26 |

C9H16O5S3

| isomer | enthalpy above the lowest of these (kJ/mol) |
| --- | --- |
| CSC(=O)[C@@]1(O)[C@H](CCO)CS[C@@H]1S(C)(=O)=O | 0 |
| CSC(=O)[C@@]1(O)[C@@H](CCO)CS[C@H]1S(C)(=O)=O | 2 |
| CSC(=O)[C@@]1(O)[C@@H](CCO)CS[C@@H]1S(C)(=O)=O | 2 |
| CSC(=O)[C@@]1(O)[C@H](CCO)CS[C@H]1S(C)(=O)=O | 12 |

C10H21BrN3OP

| isomer | enthalpy above the lowest of these (kJ/mol) |
| --- | --- |
| CC[C@@H]1N[C@@H](Br)C[C@H]([P@](C)CNC(C)=O)N1 | 0 |
| CC[C@@H]1N[C@@H](Br)C[C@H]([P@@](C)CNC(C)=O)N1 | 8 |
| CC[C@@H]1N[C@H](Br)C[C@H]([P@](C)CNC(C)=O)N1 | 25 |
| CC[C@@H]1N[C@H](Br)C[C@@H]([P@](C)CNC(C)=O)N1 | 27 |

C16H16OS

| isomer | enthalpy above the lowest of these (kJ/mol) |
| --- | --- |
| C=C[C@@H](OC/C=C/c1cccs1)c1ccccc1 | 0 |
| C=C[C@@H](OC/C=C\c1cccs1)c1ccccc1 | 3 |